Conformers, calculated (gas phase, atoms numbered as in the SMILES, hydrogens last, from a machine-learned potential, ±0.4 kJ/mol)

**CN(C)[C@H](N)[C@H]1CC[C@H]2C[C@@H](Cc3ccoc3)CC[C@@H]2C1**

{"conformer": "1", "shape": "C1-N2-C4-N5 60°; N2-C4-N5-H29 56°; N2-C4-C6-C7 -168°; C10-C11-C12-C13 -68°; C11-C12-C13-C14 160°", "energy_above_the_lowest_kj_per_mol": 0.0}
{"conformer": "2", "shape": "C1-N2-C4-N5 -63°; N2-C4-N5-H29 73°; N2-C4-C6-C7 63°; C10-C11-C12-C13 -64°; C11-C12-C13-C14 -67°", "energy_above_the_lowest_kj_per_mol": 0.1}
{"conformer": "3", "shape": "C1-N2-C4-N5 179°; N2-C4-N5-H29 -44°; N2-C4-C6-C7 59°; C10-C11-C12-C13 -172°; C11-C12-C13-C14 64°", "energy_above_the_lowest_kj_per_mol": 3.0}
{"conformer": "4", "shape": "C1-N2-C4-N5 59°; N2-C4-N5-H29 -89°; N2-C4-C6-C7 -169°; C10-C11-C12-C13 -171°; C11-C12-C13-C14 -145°", "energy_above_the_lowest_kj_per_mol": 4.1}
{"conformer": "5", "shape": "C1-N2-C4-N5 176°; N2-C4-N5-H29 -45°; N2-C4-C6-C7 64°; C10-C11-C12-C13 -170°; C11-C12-C13-C14 -157°", "energy_above_the_lowest_kj_per_mol": 5.1}

**CN(C)[C@H](N)[C@H]1CC[C@@H]2C[C@H](Cc3ccoc3)CC[C@H]2C1**

{"conformer": "1", "shape": "C1-N2-C4-N5 178°; N2-C4-N5-H29 -70°; N2-C4-C6-C7 57°; C10-C11-C12-C13 -64°; C11-C12-C13-C14 -84°; C4 on C6 equatorial; C10 on C9 equatorial; C19 on C20 equatorial; C8 on C9 equatorial; C12 on C11 equatorial; C21 on C20 equatorial", "energy_above_the_lowest_kj_per_mol": 0.0}
{"conformer": "2", "shape": "C1-N2-C4-N5 -60°; N2-C4-N5-H29 59°; N2-C4-C6-C7 98°; C10-C11-C12-C13 -65°; C11-C12-C13-C14 -83°; C4 on C6 equatorial; C10 on C9 equatorial; C19 on C20 equatorial; C8 on C9 equatorial; C12 on C11 equatorial; C21 on C20 equatorial", "energy_above_the_lowest_kj_per_mol": 4.6}
{"conformer": "3", "shape": "C1-N2-C4-N5 76°; N2-C4-N5-H29 39°; N2-C4-C6-C7 -176°; C10-C11-C12-C13 168°; C11-C12-C13-C14 169°; C4 on C6 equatorial; C10 on C9 equatorial; C19 on C20 equatorial; C8 on C9 equatorial; C12 on C11 equatorial; C21 on C20 equatorial", "energy_above_the_lowest_kj_per_mol": 7.4}
{"conformer": "4", "shape": "C1-N2-C4-N5 -66°; N2-C4-N5-H29 -175°; N2-C4-C6-C7 -172°; C10-C11-C12-C13 -65°; C11-C12-C13-C14 -177°; C4 on C6 equatorial; C10 on C9 equatorial; C19 on C20 equatorial; C8 on C9 equatorial; C12 on C11 equatorial; C21 on C20 equatorial", "energy_above_the_lowest_kj_per_mol": 9.1}
{"conformer": "5", "shape": "C1-N2-C4-N5 -94°; N2-C4-N5-H29 174°; N2-C4-C6-C7 59°; C10-C11-C12-C13 176°; C11-C12-C13-C14 -63°; C4 on C6 equatorial; C10 on C9 equatorial; C19 on C20 equatorial; C8 on C9 equatorial; C12 on C11 equatorial; C21 on C20 equatorial", "energy_above_the_lowest_kj_per_mol": 10.7}

**CN(C)[C@H](N)[C@@H]1CC[C@H]2C[C@H](Cc3ccoc3)CC[C@@H]2C1**

{"conformer": "1", "shape": "C1-N2-C4-N5 178°; N2-C4-N5-H29 -68°; N2-C4-C6-C7 -178°; C10-C11-C12-C13 173°; C11-C12-C13-C14 -63°; C4 on C6 equatorial; C10 on C9 equatorial; C19 on C20 equatorial; C8 on C9 equatorial; C12 on C11 axial; C21 on C20 equatorial", "energy_above_the_lowest_kj_per_mol": 0.0}
{"conformer": "2", "shape": "C1-N2-C4-N5 -66°; N2-C4-N5-H29 56°; N2-C4-C6-C7 -46°; C10-C11-C12-C13 -68°; C11-C12-C13-C14 -84°; C4 on C6 equatorial; C10 on C9 equatorial; C19 on C20 equatorial; C8 on C9 equatorial; C12 on C11 axial; C21 on C20 equatorial", "energy_above_the_lowest_kj_per_mol": 9.2}
{"conformer": "3", "shape": "C1-N2-C4-N5 68°; N2-C4-N5-H29 178°; N2-C4-C6-C7 73°; C10-C11-C12-C13 176°; C11-C12-C13-C14 -62°; C4 on C6 equatorial; C10 on C9 equatorial; C19 on C20 equatorial; C8 on C9 equatorial; C12 on C11 axial; C21 on C20 equatorial", "energy_above_the_lowest_kj_per_mol": 13.3}
{"conformer": "4", "shape": "C1-N2-C4-N5 61°; N2-C4-N5-H29 56°; N2-C4-C6-C7 -45°; C10-C11-C12-C13 173°; C11-C12-C13-C14 85°", "energy_above_the_lowest_kj_per_mol": 17.6}
{"conformer": "5", "shape": "C1-N2-C4-N5 -62°; N2-C4-N5-H29 74°; N2-C4-C6-C7 -175°; C10-C11-C12-C13 59°; C11-C12-C13-C14 61°", "energy_above_the_lowest_kj_per_mol": 19.0}

**C#CCC/N=C\CO**

{"conformer": "1", "shape": "C2-C3-C4-N5 72°; C3-C4-N5-C6 -103°; N5-C6-C7-O8 118°; C6-C7-O8-H17 -65°", "energy_above_the_lowest_kj_per_mol": 0.0}
{"conformer": "2", "shape": "C2-C3-C4-N5 180°; C3-C4-N5-C6 -176°; N5-C6-C7-O8 -176°; C6-C7-O8-H17 69°", "energy_above_the_lowest_kj_per_mol": 5.3}
{"conformer": "3", "shape": "C2-C3-C4-N5 69°; C3-C4-N5-C6 -111°; N5-C6-C7-O8 -179°; C6-C7-O8-H17 69°", "energy_above_the_lowest_kj_per_mol": 5.5}
{"conformer": "4", "shape": "C2-C3-C4-N5 174°; C3-C4-N5-C6 110°; N5-C6-C7-O8 -59°; C6-C7-O8-H17 -66°", "energy_above_the_lowest_kj_per_mol": 11.2}

17
C#CCC/N=C\CO conformer 1, 0.0 kJ/mol
C -0.971 1.026 1.997
C -0.727 1.376 0.868
C -0.414 1.822 -0.489
C 0.506 0.852 -1.236
N -0.244 -0.342 -1.579
C -0.096 -1.418 -0.917
C 0.767 -1.713 0.284
O -0.062 -2.076 1.376
H -1.193 0.754 2.999
H -1.339 1.932 -1.056
H 0.062 2.801 -0.434
H 1.407 0.674 -0.646
H 0.806 1.323 -2.171
H -0.730 -2.253 -1.212
H 1.419 -0.882 0.549
H 1.389 -2.582 0.074
H -0.580 -1.294 1.593

17
C#CCC/N=C\CO conformer 2, 5.3 kJ/mol
C -2.410 -1.623 2.644
C -1.438 -1.692 1.934
C -0.268 -1.729 1.062
C -0.108 -0.436 0.272
N 1.079 -0.530 -0.568
C 1.408 0.502 -1.231
C 0.690 1.827 -1.249
O 1.272 2.741 -2.156
H -3.263 -1.577 3.275
H -0.348 -2.563 0.365
H 0.631 -1.897 1.654
H -0.036 0.408 0.965
H -0.998 -0.272 -0.343
H 2.300 0.444 -1.853
H -0.373 1.673 -1.458
H 0.754 2.291 -0.264
H 1.107 2.433 -3.049

17
C#CCC/N=C\CO conformer 3, 5.5 kJ/mol
C -1.834 1.549 -1.226
C -1.875 0.431 -0.776
C -1.878 -0.927 -0.238
C -0.476 -1.388 0.165
N -0.041 -0.629 1.326
C 0.901 0.210 1.191
C 1.712 0.529 -0.047
O 2.686 1.522 0.215
H -1.813 2.535 -1.618
H -2.283 -1.610 -0.985
H -2.526 -0.970 0.638
H 0.191 -1.313 -0.697
H -0.532 -2.436 0.461
H 1.178 0.793 2.069
H 2.171 -0.380 -0.447
H 1.060 0.936 -0.818
H 3.359 1.147 0.787

17
C#CCC/N=C\CO conformer 4, 11.2 kJ/mol
C -2.731 0.038 -2.476
C -1.751 0.425 -1.890
C -0.551 0.855 -1.179
C 0.350 -0.330 -0.828
N 1.587 0.176 -0.255
C 1.819 0.004 0.982
C 0.925 -0.680 1.997
O -0.346 -0.056 2.121
H -3.599 -0.293 -2.990
H -0.835 1.366 -0.259
H 0.012 1.561 -1.790
H 0.613 -0.853 -1.747
H -0.199 -1.015 -0.180
H 2.761 0.403 1.355
H 0.724 -1.706 1.692
H 1.437 -0.717 2.961
H -0.214 0.821 2.486

**C#Cc1ccc(C=O)c(SC)c1**

{"conformer": "1", "shape": "C5-C6-C7-O8 9°; C6-C9-S10-C11 72°", "energy_above_the_lowest_kj_per_mol": 0.0}
{"conformer": "2", "shape": "C5-C6-C7-O8 4°; C6-C9-S10-C11 -113°", "energy_above_the_lowest_kj_per_mol": 1.5}
{"conformer": "3", "shape": "C5-C6-C7-O8 173°; C6-C9-S10-C11 69°", "energy_above_the_lowest_kj_per_mol": 8.3}

**N#COCN(Cc1nsnc1S(N)(=O)=O)c1nnn[nH]1**

{"conformer": "1", "shape": "C2-O3-C4-N5 -42°; O3-C4-N5-C6 114°; C4-N5-C6-C7 -110°; N5-C6-C7-N8 -82°; N10-C11-S12-N13 47°; hydrogen bond N13-H···N1 2.09 Å; hydrogen bond N20-H···N8 2.13 Å", "energy_above_the_lowest_kj_per_mol": 0.0}
{"conformer": "2", "shape": "C2-O3-C4-N5 11°; O3-C4-N5-C6 94°; C4-N5-C6-C7 -61°; N5-C6-C7-N8 84°; N10-C11-S12-N13 -62°; hydrogen bond N13-H···N1 2.02 Å; hydrogen bond N20-H···O14 1.86 Å", "energy_above_the_lowest_kj_per_mol": 0.7}
{"conformer": "3", "shape": "C2-O3-C4-N5 -31°; O3-C4-N5-C6 119°; C4-N5-C6-C7 -65°; N5-C6-C7-N8 90°; N10-C11-S12-N13 -55°; hydrogen bond N13-H···N1 2.06 Å; hydrogen bond N20-H···O14 1.92 Å", "energy_above_the_lowest_kj_per_mol": 1.8}
{"conformer": "4", "shape": "C2-O3-C4-N5 -174°; O3-C4-N5-C6 -125°; C4-N5-C6-C7 -80°; N5-C6-C7-N8 52°; N10-C11-S12-N13 -91°; hydrogen bond N13-H···N17 2.09 Å", "energy_above_the_lowest_kj_per_mol": 27.5}
{"conformer": "5", "shape": "C2-O3-C4-N5 174°; O3-C4-N5-C6 -67°; C4-N5-C6-C7 -128°; N5-C6-C7-N8 -87°; N10-C11-S12-N13 7°; hydrogen bond N20-H···N8 2.13 Å", "energy_above_the_lowest_kj_per_mol": 33.3}